Reaction thermochemistry, calculated (gas phase, 298.15 K, ±3 kJ/mol)

reaction                                                                      type                                heat of reaction (kJ/mol)  ΔG (kJ/mol)
C=CCCC(=O)OC + chlorine, ClCl -> C=CCCC(=O)OCCl + hydrogen chloride, Cl       chlorination of a saturated carbon  -114.5                     -112.1
O=Cc1cc2ccc(CO)cc2o1 + hydroxylamine, NO -> OCc1ccc2cc(C=NO)oc2c1 + water, O  oxime formation                     -59.8                      -52.6